Calculated torsional energies (gas phase, the rest relaxed at each angle, atoms numbered as in the SMILES, hydrogens last, from a machine-learned potential, ±0.4 kJ/mol)

C=NCOC

N2-C3-O4-C5 angle (degrees): relative energy (kJ/mol)
- -150: 4
- -120: 6
- -90: 0
- -60: 6
- -30: 16
- 0: 26
- 30: 16
- 60: 6
- 90: 0
- 120: 6
- 150: 4
- 180: 0

N#CC(=O)C=O

C2-C3-C5-O6 angle (degrees): relative energy (kJ/mol)
- -150: 15
- -120: 20
- -90: 22
- -60: 13
- -30: 4
- 0: 0
- 30: 4
- 60: 13
- 90: 22
- 120: 20
- 150: 15
- 180: 13